Enthalpies of isomers (calculated, isolated molecules, 298.15 K, ±0.012 eV)

**C12H16F6O**

| isomer | enthalpy above the lowest of these (eV) |
| --- | --- |
| FC(F)(F)O[C@@]12CCCC[C@H]1[C@H](C(F)(F)F)CCC2 | 0.000 |
| FC(F)(F)O[C@@]12CCCC[C@@H]1[C@H](C(F)(F)F)CCC2 | 0.021 |
| FC(F)(F)O[C@@]12CCCC[C@@H]1[C@@H](C(F)(F)F)CCC2 | 0.094 |
| FC(F)(F)O[C@@]12CCCC[C@H]1[C@@H](C(F)(F)F)CCC2 | 0.389 |

**C14H13NO2S**

| isomer | enthalpy above the lowest of these (eV) |
| --- | --- |
| Nc1ccc([C@@H]2C(=O)OC[C@H]2c2cccs2)cc1 | 0.000 |
| Nc1ccc([C@@H]2C(=O)OC[C@@H]2c2cccs2)cc1 | 0.056 |

**C10H17NO2**

| isomer | enthalpy above the lowest of these (eV) |
| --- | --- |
| CC(=O)N[C@@H]1CCC[C@H](C(C)=O)C1 | 0.000 |
| CC(=O)N[C@@H]1CCC[C@@H](C(C)=O)C1 | 0.039 |